Calculated tautomers (isolated molecules, 298.15 K, ±0.4 to 0.8 kcal/mol)

| tautomer A | tautomer B | ΔH (A to B) (kcal/mol) | ΔG (A to B) (kcal/mol) | B at equilibrium (%) |
| --- | --- | --- | --- | --- |
| CSc1cc(C(=N)O)c(C)o1 | CSc1cc(C(N)=O)c(C)o1 | -12.1 | -12.1 | >99 |
| CSC1=CC(N(C)C)C(=NC(C)=O)O1 | CSc1cc(N(C)C)c(NC(C)=O)o1 | -12.3 | -12.1 | >99 |
| CSc1cc(N(C)C)c(N=C(C)O)o1 | CSc1cc(N(C)C)c(NC(C)=O)o1 | -3.0 | -3.9 | >99 |
| C=C(O)N=C1OC(SC)=CC1N(C)C | CSc1cc(N(C)C)c(NC(C)=O)o1 | -28.8 | -29.4 | >99 |
| C=C(O)Nc1oc(SC)cc1N(C)C | CSc1cc(N(C)C)c(NC(C)=O)o1 | -20.9 | -21.6 | >99 |
| C=C(O)Oc1cc(SC)c(N)o1 | CSc1cc(OC(C)=O)oc1N | -26.7 | -27.3 | >99 |
| C=C(O)OC1=CC(SC)C(=N)O1 | CSc1cc(OC(C)=O)oc1N | -29.1 | -30.0 | >99 |
| CSC1C=C(OC(C)=O)OC1=N | CSc1cc(OC(C)=O)oc1N | -4.1 | -4.8 | >99 |
| C=C(O)Nc1cc(C(C)C)oc1SC | CSc1oc(C(C)C)cc1NC(C)=O | -24.9 | -25.6 | >99 |
| CSc1oc(C(C)C)cc1N=C(C)O | CSc1oc(C(C)C)cc1NC(C)=O | -11.1 | -11.9 | >99 |
| C=C(O)Oc1cc(C=O)oc1SC | CSc1oc(C=O)cc1OC(C)=O | -25.0 | -25.4 | >99 |
| C=C(O)Nc1cc(Cc2ccccc2)oc1SC | CSc1oc(Cc2ccccc2)cc1NC(C)=O | -25.8 | -26.4 | >99 |
| CSc1oc(Cc2ccccc2)cc1N=C(C)O | CSc1oc(Cc2ccccc2)cc1NC(C)=O | -11.4 | -12.2 | >99 |
| CSC1=C(C2CC2)CC(=N)O1 | CSc1oc(N)cc1C1CC1 | -3.3 | -3.2 | >99 |
| C=C1OC(C(=O)O)C=C1N(C)C | Cc1oc(C(=O)O)cc1N(C)C | -13.7 | -14.4 | >99 |
| C=c1oc(=C(O)O)cc1N(C)C | Cc1oc(C(=O)O)cc1N(C)C | -32.5 | -32.2 | >99 |
| CC1OC(=N)CC1=N | Cc1oc(N)cc1N | 1.2 | 0.6 | 27 |
| CC1=C(N)CC(=N)O1 | Cc1oc(N)cc1N | -1.0 | -1.6 | 93 |
| CC1OC(=N)C=C1N | Cc1oc(N)cc1N | 5.8 | 4.7 | <1 |
| CC1OC(N)=CC1=N | Cc1oc(N)cc1N | 2.9 | 1.8 | 4 |
| N#CC1=C(C#N)OC(=N)C1 | N#Cc1cc(N)oc1C#N | -7.8 | -7.8 | >99 |
| N#CC1OC(C2CC2)=CC1=O | N#Cc1oc(C2CC2)cc1O | -0.6 | -0.5 | 69 |
| N#CC1OC(=C2CC2)C=C1O | N#Cc1oc(C2CC2)cc1O | -27.1 | -26.6 | >99 |
| N#CC1=C(O)CC(=C2CC2)O1 | N#Cc1oc(C2CC2)cc1O | -27.7 | -27.0 | >99 |
| N#CC1OC(=C2CC2)CC1=O | N#Cc1oc(C2CC2)cc1O | -22.3 | -21.7 | >99 |
| N=C(O)c1cc(C(F)(F)F)c(Cl)o1 | NC(=O)c1cc(C(F)(F)F)c(Cl)o1 | -11.9 | -12.5 | >99 |